Calculated geometry (isolated molecules, Å, at the energy minimum)

30
C15H13NO
C 1.2638 0.0724 0.8065
C -0.0420 0.7752 1.0602
H -1.8177 -0.7503 -2.9809
H 3.3970 -0.8194 -0.8321
H 1.6111 -3.6742 2.2891
H -2.4332 1.9244 1.1390
C 3.5711 0.0966 -0.2663
H -0.5041 -1.4559 2.2258
C 0.4486 -1.9312 2.0228
C 0.6668 -3.1764 2.4664
C -1.9467 -0.1675 -2.0811
N -5.0526 0.3529 -3.6125
H 2.8180 2.5903 -0.9361
H 0.0003 -0.6046 -1.2994
C 2.2809 0.8000 0.0416
C -4.2010 0.4211 -2.8306
C -2.3168 1.3463 0.2337
H 4.2226 0.7425 -0.8493
C -3.3347 1.2669 -0.7006
H -4.2708 1.7830 -0.5464
C 1.4423 -1.1776 1.2826
H 2.3893 -1.6752 1.1100
C 2.0660 2.0601 -0.3695
O -0.2253 1.4067 2.0804
C -3.1475 0.5074 -1.8601
H 4.0936 -0.1794 0.6503
H -0.0879 -3.7175 3.0165
H 1.1539 2.5938 -0.1418
C -0.9321 -0.0826 -1.1382
C -1.1127 0.6720 0.0202

Structure: C=C/C=C(/C(=C)C)C(=O)c1ccc(C#N)cc1